# Tautomeric equilibria, computed (isolated molecules, 298.15 K, machine-learned potential, ±0.016 eV)

{"tautomer_a": "C#CNC(N)C(=O)O", "tautomer_b": "C#CN=C(N)C(O)O", "delta_h_a_to_b_ev": 0.216, "delta_g_a_to_b_ev": 0.206}
{"tautomer_a": "C#CNC(N)C(=O)O", "tautomer_b": "C#CNC(=N)C(O)O", "delta_h_a_to_b_ev": 0.482, "delta_g_a_to_b_ev": 0.469}
{"tautomer_a": "C#CNC(N)C(=O)O", "tautomer_b": "C#CNC(N)=C(O)O", "delta_h_a_to_b_ev": 1.015, "delta_g_a_to_b_ev": 0.974}
{"tautomer_a": "OCCc1c[nH]nn1", "tautomer_b": "OCCc1cnn[nH]1", "delta_h_a_to_b_ev": 0.009, "delta_g_a_to_b_ev": -0.005}
{"tautomer_a": "OCCc1c[nH]nn1", "tautomer_b": "OCCc1cn[nH]n1", "delta_h_a_to_b_ev": -0.120, "delta_g_a_to_b_ev": -0.122}
{"tautomer_a": "C=C(O)CC(C)C", "tautomer_b": "CC(O)=CC(C)C", "delta_h_a_to_b_ev": -0.022, "delta_g_a_to_b_ev": -0.035}
{"tautomer_a": "C=C(O)CC(C)C", "tautomer_b": "CC(=O)CC(C)C", "delta_h_a_to_b_ev": -0.500, "delta_g_a_to_b_ev": -0.528}
{"tautomer_a": "O=C(O)C1CCCC1O", "tautomer_b": "OC(O)=C1CCCC1O", "delta_h_a_to_b_ev": 0.947, "delta_g_a_to_b_ev": 0.957}